**Reaction energies, calculated (gas phase, 298.15 K, ±0.019 to 0.04 eV)**

{"reaction": "C=CCC(C=C)SC=CC1CO1 + water (O) → C=CCC(C=C)SC=CC(O)CO", "delta_h_ev": -0.905}
{"reaction": "C=CCC(C=C)SC=CC1CO1 + chlorine (ClCl) → C=CCC(Cl)(C=C)SC=CC1CO1 + hydrogen chloride (Cl)", "delta_h_ev": -1.227}
{"reaction": "C=CCC(C=C)SC=CC1CO1 + methane (C) → propene (C=CC) + C=CC(C)SC=CC1CO1", "delta_h_ev": 0.117}
{"reaction": "C=CCC(C=C)SC=CC1CO1 + hydrogen ([H][H]) → C=CC(CCC)SC=CC1CO1", "delta_h_ev": -1.272}
{"reaction": "C=CCC(C=C)SC=CC1CO1 + hydrogen ([H][H]) → C=CCC(C=C)SCCC1CO1", "delta_h_ev": -1.187}
{"reaction": "C=CCC(C=C)SC=CC1CO1 + water (O) → C=CCC(C=C)SCC(O)C1CO1", "delta_h_ev": -0.381}
{"reaction": "C=CCC(C=C)SC=CC1CO1 + bromine (BrBr) → C=CC(CC(Br)CBr)SC=CC1CO1", "delta_h_ev": -1.199}
{"reaction": "C=CCC(C=C)SC=CC1CO1 + water (O) → C=CC(CC(C)O)SC=CC1CO1", "delta_h_ev": -0.510}
{"reaction": "C=CCC(C=C)SC=CCCl + water (O) → C=CCC(C=C)SC=CCO + hydrogen chloride (Cl)", "delta_h_ev": 0.277}
{"reaction": "C=CCC(C=C)SC=CCCl + methane (C) → propene (C=CC) + C=CC(C)SC=CCCl", "delta_h_ev": 0.116}
{"reaction": "C=CCC(C=C)SC=CCCl + hydrogen ([H][H]) → C=CCC(C=C)SCCCCl", "delta_h_ev": -1.199}
{"reaction": "C=CCC(C=C)SC=CCCl + methane (C) → ethylene (C=C) + C=CCC(C)SC=CCCl", "delta_h_ev": 0.235}
{"reaction": "C=CCC(C=C)SC=CCCl + hydrogen bromide (Br) → C=CCC(C=C)SCC(Br)CCl", "delta_h_ev": -0.662}
{"reaction": "C=CCC(C=C)SC=CCCl + hydrogen bromide (Br) → C=CCC(SC=CCCl)C(C)Br", "delta_h_ev": -0.770}
{"reaction": "C=CCC(C=C)SC=CCCl + bromine (BrBr) → C=CCC(SC=CCCl)C(Br)CBr", "delta_h_ev": -1.241}
{"reaction": "C=CCC(C=C)SC=CCCl + chlorine (ClCl) → C=CCC(C=C)SC=CC(Cl)Cl + hydrogen chloride (Cl)", "delta_h_ev": -1.126}
{"reaction": "C=CCC(C=C)SC=CCc1ccccc1 + hydrogen ([H][H]) → C=CCC(CC)SC=CCc1ccccc1", "delta_h_ev": -1.289}
{"reaction": "C=CCC(C=C)SC=CCc1ccccc1 + nitric acid (O[N+](=O)[O-]) → C=CCC(C=C)SC=CCc1ccccc1[N+](=O)[O-] + water (O)", "delta_h_ev": -1.214}
{"reaction": "C=CCC(C=C)SC=CCc1ccccc1 + methane (C) → 1-butene (C=CCC) + C=CCSC=CCc1ccccc1", "delta_h_ev": 0.202}
{"reaction": "C=CCC(C=C)SC=CCc1ccccc1 + nitric acid (O[N+](=O)[O-]) → C=CCC(C=C)SC=CCc1cccc([N+](=O)[O-])c1 + water (O)", "delta_h_ev": -1.301}
{"reaction": "C=CCC(C=C)SC=CCc1ccccc1 + bromine (BrBr) → C=CCC(SC=CCc1ccccc1)C(Br)CBr", "delta_h_ev": -1.278}
{"reaction": "C=CCC(C=C)SC=CCc1ccccc1 + chlorine (ClCl) → C=CCC(C=C)SC=CCc1ccc(Cl)cc1 + hydrogen chloride (Cl)", "delta_h_ev": -1.270}
{"reaction": "C=CCC(C=C)SC=CCc1ccccc1 + chlorine (ClCl) → C=CCC(C=C)SC=CC(Cl)c1ccccc1 + hydrogen chloride (Cl)", "delta_h_ev": -1.224}
{"reaction": "C=CCC(C=C)SC=CCc1ccccc1 + hydrogen peroxide (OO) → C=CCC(C=C)S(=O)C=CCc1ccccc1 + water (O)", "delta_h_ev": -2.233}
{"reaction": "C=CCC(C=C)SC=CN(C)C + methane (C) → propene (C=CC) + C=CCCSC=CN(C)C", "delta_h_ev": 0.163}
{"reaction": "C=CCC(C=C)SC=CN(C)C + hydrogen ([H][H]) → C=CCC(C=C)SCCN(C)C", "delta_h_ev": -1.005}
{"reaction": "C=CCC(C=C)SC=CN(C)C + hydrogen chloride (Cl) → C=CCC(SC=CN(C)C)C(C)Cl", "delta_h_ev": -0.762}
{"reaction": "C=CCC(C=C)SC=CN(C)C + chlorine (ClCl) → C=CC(Cl)C(C=C)SC=CN(C)C + hydrogen chloride (Cl)", "delta_h_ev": -1.289}
{"reaction": "C=CCC(C=C)SC=CN(C)C + bromine (BrBr) → C=CCC(SC=CN(C)C)C(Br)CBr", "delta_h_ev": -1.207}
{"reaction": "C=CCC(C=C)SC=CN(C)C + hydrogen bromide (Br) → C=CCC(SC=CN(C)C)C(C)Br", "delta_h_ev": -0.864}
{"reaction": "C=CCC(C=C)SC=CN(C)C + methane (C) → ethylene (C=C) + C=CC(CC)SC=CN(C)C", "delta_h_ev": 0.171}
{"reaction": "C=CCC(C=C)SC=CN(C)C + hydrogen bromide (Br) → C=CCC(CCBr)SC=CN(C)C", "delta_h_ev": -0.762}
{"reaction": "C=CCC=CSC(C#N)C=C + water (O) → C=CCC=CSC(C=C)C(N)=O", "delta_h_ev": -0.844}
{"reaction": "C=CCC=CSC(C#N)C=C + water (O) → C=CC(C#N)SC=CCC(C)O", "delta_h_ev": -0.611}
{"reaction": "C=CCC=CSC(C#N)C=C + hydrogen chloride (Cl) → C=CCC=CSC(C#N)C(C)Cl", "delta_h_ev": -0.695}
{"reaction": "C=CCC=CSC(C#N)C=C + methane (C) → ethylene (C=C) + C=CCC=CSC(C)C#N", "delta_h_ev": 0.192}
{"reaction": "C=CCC=CSC(C#N)C=C + hydrogen bromide (Br) → C=CC(C#N)SC=CCCCBr", "delta_h_ev": -0.818}
{"reaction": "C=CCC=CSC(C#N)C=C + hydrogen chloride (Cl) → C=CCC(Cl)CSC(C#N)C=C", "delta_h_ev": -0.615}
{"reaction": "C=CCC=CSC(C#N)C=C + bromine (BrBr) → C=CCC=CSC(C#N)C(Br)CBr", "delta_h_ev": -1.127}
{"reaction": "C=CCC=CSC(C#N)C=C + methane (C) → propene (C=CC) + C=CCC=CSCC#N", "delta_h_ev": 0.181}
{"reaction": "C=CCC=CSC(C=C)OC(F)(F)F + hydrogen ([H][H]) → C=CCC=CSC(CC)OC(F)(F)F", "delta_h_ev": -1.386}
{"reaction": "C=CCC=CSC(C=C)OC(F)(F)F + 1,3-butadiene (C=CC=C) → C=CCC=CSC(OC(F)(F)F)C1CC=CCC1", "delta_h_ev": -1.827}
{"reaction": "C=CCC=CSC(C=C)OC(F)(F)F + chlorine (ClCl) → C=CCC=CSC(Cl)(C=C)OC(F)(F)F + hydrogen chloride (Cl)", "delta_h_ev": -1.065}
{"reaction": "C=CCC=CSC(C=C)OC(F)(F)F + water (O) → C=CC(OC(F)(F)F)SC=CCC(C)O", "delta_h_ev": -0.642}
{"reaction": "C=CCC=CSC(C=C)OC(F)(F)F + hydrogen ([H][H]) → C=CCCCSC(C=C)OC(F)(F)F", "delta_h_ev": -1.232}
{"reaction": "C=CCC=CSC(C=C)OC(F)(F)F + 1,3-butadiene (C=CC=C) → C=CCC1CC=CCC1SC(C=C)OC(F)(F)F", "delta_h_ev": -1.690}
{"reaction": "C=CCC=CSC(C=C)OC(F)(F)F + hydrogen chloride (Cl) → C=CC(OC(F)(F)F)SC=CCC(C)Cl", "delta_h_ev": -0.789}
{"reaction": "C=CCC=CSC(C=C)OC(F)(F)F + methane (C) → ethylene (C=C) + C=CCC=CSC(C)OC(F)(F)F", "delta_h_ev": 0.145}
{"reaction": "C=CCC=CSC(C=C)S(C)(=O)=O + hydrogen bromide (Br) → C=CCC(Br)CSC(C=C)S(C)(=O)=O", "delta_h_ev": -0.722}
{"reaction": "C=CCC=CSC(C=C)S(C)(=O)=O + water (O) → C=CC(SC=CCC(C)O)S(C)(=O)=O", "delta_h_ev": -0.629}
{"reaction": "C=CCC=CSC(C=C)S(C)(=O)=O + hydrogen peroxide (OO) → C=CCC=CS(=O)C(C=C)S(C)(=O)=O + water (O)", "delta_h_ev": -2.096}
{"reaction": "C=CCC=CSC(C=C)S(C)(=O)=O + hydrogen bromide (Br) → C=CC(SC=CCC(C)Br)S(C)(=O)=O", "delta_h_ev": -0.856}
{"reaction": "C=CCC=CSC(C=C)S(C)(=O)=O + water (O) → C=CCC=CSC(C(C)O)S(C)(=O)=O", "delta_h_ev": -0.628}
{"reaction": "C=CCC=CSC(C=C)S(C)(=O)=O + bromine (BrBr) → C=CC(SC=CCC(Br)CBr)S(C)(=O)=O", "delta_h_ev": -1.338}
{"reaction": "C=CCC=CSC(C=C)S(C)(=O)=O + hydrogen ([H][H]) → C=CCC=CSC(CC)S(C)(=O)=O", "delta_h_ev": -1.380}
{"reaction": "C=CCC=CSC(C=C)S(C)(=O)=O + hydrogen chloride (Cl) → C=CC(SC=CCCCCl)S(C)(=O)=O", "delta_h_ev": -0.672}
{"reaction": "C=CCSC=C + chlorine (ClCl) → C=CSC(Cl)C=C + hydrogen chloride (Cl)", "delta_h_ev": -1.175}
{"reaction": "C=CCSC=C + hydrogen chloride (Cl) → C=CSCC(C)Cl", "delta_h_ev": -0.763}
{"reaction": "C=CCSC=C + bromine (BrBr) → C=CCSC(Br)CBr", "delta_h_ev": -1.204}
{"reaction": "C=CCSC=C + 1,3-butadiene (C=CC=C) → C=CCSC1CC=CCC1", "delta_h_ev": -1.736}
{"reaction": "C=CCSC=C + methane (C) → ethylene (C=C) + C=CSCC", "delta_h_ev": 0.230}
{"reaction": "C=CCSC=C + 1,3-butadiene (C=CC=C) → C=CSCC1CC=CCC1", "delta_h_ev": -1.729}
{"reaction": "C=CCSC=C + hydrogen ([H][H]) → C=CCSCC", "delta_h_ev": -1.312}
{"reaction": "C=CCSC=CB(O)O + 1,3-butadiene (C=CC=C) → OB(O)C=CSCC1CC=CCC1", "delta_h_ev": -1.718}
{"reaction": "C=CCSC=CB(O)O + hydrogen ([H][H]) → C=CCSCCB(O)O", "delta_h_ev": -1.141}
{"reaction": "C=CCSC=CB(O)O + hydrogen chloride (Cl) → C=CCSC(Cl)CB(O)O", "delta_h_ev": -0.582}
{"reaction": "C=CCSC=CB(O)O + bromine (BrBr) → C=CCSC(Br)C(Br)B(O)O", "delta_h_ev": -1.052}
{"reaction": "C=CCSC=CB(O)O + hydrogen bromide (Br) → CC(Br)CSC=CB(O)O", "delta_h_ev": -0.831}
{"reaction": "C=CCSC=CB(O)O + 1,3-butadiene (C=CC=C) → C=CCSC1CC=CCC1B(O)O", "delta_h_ev": -1.550}
{"reaction": "C=CCSC=CB(O)O + water (O) → CC(O)CSC=CB(O)O", "delta_h_ev": -0.589}
{"reaction": "C=CCSC=CB(O)O + water (O) → C=CCSCC(O)B(O)O", "delta_h_ev": -0.188}
{"reaction": "C=CCSC=CC#CC + water (O) → CC#CC=CSCC(C)O", "delta_h_ev": -0.560}
{"reaction": "C=CCSC=CC#CC + 1,3-butadiene (C=CC=C) → C=CCSC1CC=CCC1C#CC", "delta_h_ev": -1.548}
{"reaction": "C=CCSC=CC#CC + hydrogen chloride (Cl) → CC#CC=CSCC(C)Cl", "delta_h_ev": -0.718}
{"reaction": "C=CCSC=CC#CC + hydrogen peroxide (OO) → C=CCS(=O)C=CC#CC + water (O)", "delta_h_ev": -2.110}
{"reaction": "C=CCSC=CC#CC + chlorine (ClCl) → C=CC(Cl)SC=CC#CC + hydrogen chloride (Cl)", "delta_h_ev": -1.178}
{"reaction": "C=CCSC=CC#CC + bromine (BrBr) → C=CCSC(Br)C(Br)C#CC", "delta_h_ev": -0.884}
{"reaction": "C=CCSC=CC#CC + hydrogen ([H][H]) → C=CCSC=CC=CC", "delta_h_ev": -1.678}
{"reaction": "C=CCSC=CC#CC + hydrogen ([H][H]) → C=CCSCCC#CC", "delta_h_ev": -1.083}
{"reaction": "C=CCSC=CC(C)(C)C + hydrogen chloride (Cl) → C=CCSCC(Cl)C(C)(C)C", "delta_h_ev": -0.588}
{"reaction": "C=CCSC=CC(C)(C)C + hydrogen bromide (Br) → CC(C)(C)C=CSCCCBr", "delta_h_ev": -0.724}
{"reaction": "C=CCSC=CC(C)(C)C + methane (C) → C=CCSC=C + neopentane (CC(C)(C)C)", "delta_h_ev": 0.184}
{"reaction": "C=CCSC=CC(C)(C)C + 1,3-butadiene (C=CC=C) → C=CCSC1CC=CCC1C(C)(C)C", "delta_h_ev": -1.475}
{"reaction": "C=CCSC=CC(C)(C)C + water (O) → C=CCSC(O)CC(C)(C)C", "delta_h_ev": -0.356}
{"reaction": "C=CCSC=CC(C)(C)C + bromine (BrBr) → CC(C)(C)C=CSCC(Br)CBr", "delta_h_ev": -1.296}
{"reaction": "C=CCSC=CC(C)(C)C + hydrogen bromide (Br) → CC(Br)CSC=CC(C)(C)C", "delta_h_ev": -0.859}
{"reaction": "C=CCSC=CC(C)(C)C + chlorine (ClCl) → C=CC(Cl)SC=CC(C)(C)C + hydrogen chloride (Cl)", "delta_h_ev": -1.181}
{"reaction": "C=CCSC=CC(C)=O + bromine (BrBr) → CC(=O)C=CSCC(Br)CBr", "delta_h_ev": -1.223}
{"reaction": "C=CCSC=CC(C)=O + chlorine (ClCl) → C=CC(Cl)SC=CC(C)=O + hydrogen chloride (Cl)", "delta_h_ev": -1.146}
{"reaction": "C=CCSC=CC(C)=O + hydrogen bromide (Br) → CC(=O)C=CSCC(C)Br", "delta_h_ev": -0.821}
{"reaction": "C=CCSC=CC(C)=O + 1,3-butadiene (C=CC=C) → CC(=O)C=CSCC1CC=CCC1", "delta_h_ev": -1.732}
{"reaction": "C=CCSC=CC(C)=O + chlorine (ClCl) → C=CCSC=CC(=O)CCl + hydrogen chloride (Cl)", "delta_h_ev": -1.088}
{"reaction": "C=CCSC=CC(C)=O + hydrogen ([H][H]) → CCCSC=CC(C)=O", "delta_h_ev": -1.305}
{"reaction": "C=CCSC=CC(C)=O + water (O) → C=CCSC(O)CC(C)=O", "delta_h_ev": -0.430}
{"reaction": "C=CCSC=CC(C)=O + hydrogen bromide (Br) → C=CCSCC(Br)C(C)=O", "delta_h_ev": -0.553}